A relaxed molecule, calculated positions (nm). Atoms in the order of the SMILES, hydrogens last

atom x y z
C1 0.3174 -0.0437 0.1274
S2 0.2547 -0.0504 -0.0370
O3 0.2574 0.0820 -0.0927
O4 0.3196 -0.1580 -0.1060
C5 0.0825 -0.0962 -0.0161
C6 0.0165 -0.1123 -0.1536
C7 -0.0423 0.0264 -0.1848
C8 -0.0897 0.0803 -0.0497
C9 -0.2350 0.0397 -0.0185
C10 -0.2769 0.0618 0.1264
O11 -0.2419 0.1903 0.1743
C12 0.0055 0.0182 0.0502
O13 0.0187 0.0513 0.1660
H14 0.4204 -0.0100 0.1174
H15 0.2586 0.0267 0.1853
H16 0.3139 -0.1434 0.1704
H17 0.0822 -0.1857 0.0459
H18 -0.0625 -0.1870 -0.1453
H19 0.0868 -0.1470 -0.2290
H20 0.0359 0.0904 -0.2253
H21 -0.1233 0.0207 -0.2573
H22 -0.0820 0.1886 -0.0415
H23 -0.2988 0.0984 -0.0846
H24 -0.2506 -0.0656 -0.0438
H25 -0.3851 0.0538 0.1340
H26 -0.2337 -0.0155 0.1905
H27 -0.1486 0.1861 0.1976

SMILES: CS(=O)(=O)[C@@H]1CC[C@@H](CCO)C1=O